# Molecules in contact, calculated (gas phase, best geometry found, against the relaxed molecules far apart, ±0.1 kcal/mol)

| pair | energy gained on contact (kcal/mol) | closest contact |
| --- | --- | --- |
| NC=O (formamide) with NC(N)=O (urea) | 14.6 | H···O 1.82 Å |

14
NC=O and NC(N)=O, energy gained on contact 14.6 kcal/mol
N -0.091 0.765 2.157
C -1.073 -0.118 2.360
O -1.508 -0.892 1.517
H 0.362 0.831 1.243
H 0.200 1.358 2.910
H -1.482 -0.104 3.379
N 1.011 0.220 -2.638
C 0.598 0.074 -1.332
N -0.306 -0.907 -1.108
O 1.034 0.808 -0.449
H 1.834 0.787 -2.732
H 0.982 -0.590 -3.231
H -0.753 -0.935 -0.194
H -0.807 -1.295 -1.884